## Computed bond dissociation enthalpy by substituent (isolated molecules, 298.15 K, from a machine-learned potential, ±0.5 kcal/mol)

substituent     molecule                      product                                bond dissociation enthalpy (kcal/mol)
ethyl           CCCC(N)C[N+](=O)[O-]          CCCC(N)[CH][N+](=O)[O-] + [H]          96.7
mercapto        NC(CS)C[N+](=O)[O-]           NC([CH][N+](=O)[O-])CS + [H]           96.8
chloro          NC(CCl)C[N+](=O)[O-]          NC([CH][N+](=O)[O-])CCl + [H]          97.0
methylthio      CSCC(N)C[N+](=O)[O-]          CSCC(N)[CH][N+](=O)[O-] + [H]          97.0
aminomethyl     NCCC(N)C[N+](=O)[O-]          NCCC(N)[CH][N+](=O)[O-] + [H]          97.1
acetyl          CC(=O)CC(N)C[N+](=O)[O-]      CC(=O)CC(N)[CH][N+](=O)[O-] + [H]      97.2
hydroxy         NC(CO)C[N+](=O)[O-]           NC([CH][N+](=O)[O-])CO + [H]           97.4
ethynyl         C#CCC(N)C[N+](=O)[O-]         C#CCC(N)[CH][N+](=O)[O-] + [H]         97.7
methylsulfonyl  CS(=O)(=O)CC(N)C[N+](=O)[O-]  CS(=O)(=O)CC(N)[CH][N+](=O)[O-] + [H]  97.8
carbamoyl       NC(=O)CC(N)C[N+](=O)[O-]      NC(=O)CC(N)[CH][N+](=O)[O-] + [H]      98.0
cyano           N#CCC(N)C[N+](=O)[O-]         N#CCC(N)[CH][N+](=O)[O-] + [H]         98.2
amino           NCC(N)C[N+](=O)[O-]           NCC(N)[CH][N+](=O)[O-] + [H]           98.9

substituent      molecule               product                         bond dissociation enthalpy (kcal/mol)
amino            N#CCC(O)CN             N#C[CH]C(O)CN + [H]             94.0
carbamoyl        N#CCC(O)CC(N)=O        N#C[CH]C(O)CC(N)=O + [H]        94.2
dimethylamino    CN(C)CC(O)CC#N         CN(C)CC(O)[CH]C#N + [H]         94.3
acetyl           CC(=O)CC(O)CC#N        CC(=O)CC(O)[CH]C#N + [H]        94.3
cyclopropyl      N#CCC(O)CC1CC1         N#C[CH]C(O)CC1CC1 + [H]         94.3
benzyl           N#CCC(O)CCc1ccccc1     N#C[CH]C(O)CCc1ccccc1 + [H]     94.4
chloro           N#CCC(O)CCl            N#C[CH]C(O)CCl + [H]            94.6
bromo            N#CCC(O)CBr            N#C[CH]C(O)CBr + [H]            94.7
nitro            N#CCC(O)C[N+](=O)[O-]  N#C[CH]C(O)C[N+](=O)[O-] + [H]  94.7
trifluoromethyl  N#CCC(O)CC(F)(F)F      N#C[CH]C(O)CC(F)(F)F + [H]      94.8
tert-butyl       CC(C)(C)CC(O)CC#N      CC(C)(C)CC(O)[CH]C#N + [H]      95.0
ethyl            CCCC(O)CC#N            CCCC(O)[CH]C#N + [H]            95.1